Calculated deprotonation enthalpy by substituent (gas phase, 298.15 K, ±0.6 kcal/mol)

substituent	molecule	product	deprotonation enthalpy (kcal/mol)
2-hydroxyethyl	CC(COc1ccccc1)OC(=O)CCCO	CC(COc1ccccc1)OC(=O)[CH-]CCO	356.5
H	CC(=O)OC(C)COc1ccccc1	[CH2-]C(=O)OC(C)COc1ccccc1	367.8
dihydroxyboryl	CC(COc1ccccc1)OC(=O)CB(O)O	CC(COc1ccccc1)OC(=O)[CH-]B(O)O	346.8
trifluoromethyl	CC(COc1ccccc1)OC(=O)CC(F)(F)F	CC(COc1ccccc1)OC(=O)[CH-]C(F)(F)F	344.3
bromo	CC(COc1ccccc1)OC(=O)CBr	CC(COc1ccccc1)OC(=O)[CH-]Br	352.0
formyl	CC(COc1ccccc1)OC(=O)CC=O	CC(COc1ccccc1)OC(=O)[CH-]C=O	334.2